A relaxed molecule, calculated positions (Å). Atoms in no particular order

34
C10H19O4P
O -1.159 -0.157 0.379
H 1.633 -2.017 0.104
H -0.505 -1.891 1.279
O -2.373 1.621 1.573
H 0.788 0.578 -1.252
H -1.135 -2.179 -2.957
O 0.027 1.843 1.172
H -0.257 3.556 2.305
H -3.394 0.603 3.067
C 2.769 -0.120 -1.485
C -3.568 1.006 2.073
H 1.288 -2.182 -2.444
C -0.750 -1.539 -2.162
H 4.366 1.229 -1.773
H -2.036 -2.363 -0.623
C 1.312 -0.382 -1.267
H -4.324 1.783 2.107
C 0.728 -1.241 -2.393
H 1.396 3.233 1.730
H 3.411 -0.996 -1.533
H 0.724 2.283 3.079
H -1.316 -0.606 -2.199
P -1.041 0.784 1.628
H 2.687 1.980 -1.570
O -0.773 0.116 2.897
C 3.306 1.093 -1.616
H 0.871 -0.736 -3.350
C -0.382 -1.387 0.321
H 1.472 -0.456 0.893
H -0.490 -3.185 -0.794
C -0.974 -2.206 -0.809
C 0.498 2.788 2.144
C 1.084 -1.070 0.080
H -3.885 0.213 1.399

SMILES: C=C[C@H]1CCC[C@H](OP(=O)(OC)OC)C1